**Calculated conformers (isolated molecules, atoms numbered as in the SMILES, hydrogens last, from a machine-learned potential, ±0.1 kcal/mol)**

O=C1N[C@H](CCO)[C@H]1Cc1ccccc1:

| conformer | shape | energy above the lowest (kcal/mol) |
| --- | --- | --- |
| 1 | N3-C4-C5-C6 -171°; C4-C5-C6-O7 -64°; C5-C6-O7-H22 97°; C4-C8-C9-C10 -69°; C8-C9-C10-C11 102° | 0.00 |
| 2 | N3-C4-C5-C6 76°; C4-C5-C6-O7 -59°; C5-C6-O7-H22 -178°; C4-C8-C9-C10 -72°; C8-C9-C10-C11 -76° | 0.84 |
| 3 | N3-C4-C5-C6 177°; C4-C5-C6-O7 60°; C5-C6-O7-H22 175°; C4-C8-C9-C10 42°; C8-C9-C10-C11 -102° | 1.14 |
| 4 | N3-C4-C5-C6 -170°; C4-C5-C6-O7 -60°; C5-C6-O7-H22 -174°; C4-C8-C9-C10 45°; C8-C9-C10-C11 -96° | 1.40 |

O=C1N[C@H](CCO)[C@@H]1Cc1ccccc1:

| conformer | shape | energy above the lowest (kcal/mol) |
| --- | --- | --- |
| 1 | N3-C4-C5-C6 75°; C4-C5-C6-O7 -60°; C5-C6-O7-H22 -177°; C4-C8-C9-C10 77°; C8-C9-C10-C11 61° | 0.00 |
| 2 | N3-C4-C5-C6 72°; C4-C5-C6-O7 -61°; C5-C6-O7-H22 -72°; C4-C8-C9-C10 170°; C8-C9-C10-C11 55° | 1.01 |
| 3 | N3-C4-C5-C6 64°; C4-C5-C6-O7 58°; C5-C6-O7-H22 175°; C4-C8-C9-C10 76°; C8-C9-C10-C11 62° | 1.14 |
| 4 | N3-C4-C5-C6 67°; C4-C5-C6-O7 59°; C5-C6-O7-H22 65°; C4-C8-C9-C10 74°; C8-C9-C10-C11 60° | 1.28 |
| 5 | N3-C4-C5-C6 167°; C4-C5-C6-O7 -66°; C5-C6-O7-H22 -69°; C4-C8-C9-C10 74°; C8-C9-C10-C11 54° | 1.71 |

O=C1N[C@H](CCO)[C@H]1Cl:

| conformer | shape | energy above the lowest (kcal/mol) |
| --- | --- | --- |
| 1 | N3-C4-C5-C6 75°; C4-C5-C6-O7 -59°; C5-C6-O7-H16 -177° | 0.00 |
| 2 | N3-C4-C5-C6 -175°; C4-C5-C6-O7 67°; C5-C6-O7-H16 -171° | 1.26 |
| 3 | N3-C4-C5-C6 65°; C4-C5-C6-O7 58°; C5-C6-O7-H16 176° | 1.29 |

O=C1N[C@H](CCO)[C@@H]1Cl:

| conformer | shape | energy above the lowest (kcal/mol) |
| --- | --- | --- |
| 1 | N3-C4-C5-C6 77°; C4-C5-C6-O7 -58°; C5-C6-O7-H16 -176° | 0.00 |
| 2 | N3-C4-C5-C6 72°; C4-C5-C6-O7 -61°; C5-C6-O7-H16 -73° | 0.49 |
| 3 | N3-C4-C5-C6 179°; C4-C5-C6-O7 -63°; C5-C6-O7-H16 177° | 1.13 |

O=C1N[C@H](CCO)[C@H]1c1cccs1:

| conformer | shape | energy above the lowest (kcal/mol) |
| --- | --- | --- |
| 1 | N3-C4-C5-C6 76°; C4-C5-C6-O7 -59°; C5-C6-O7-H20 -179°; C4-C8-C9-C10 106° | 0.00 |
| 2 | N3-C4-C5-C6 -176°; C4-C5-C6-O7 66°; C5-C6-O7-H20 -173°; C4-C8-C9-C10 105° | 0.39 |
| 3 | N3-C4-C5-C6 75°; C4-C5-C6-O7 -59°; C5-C6-O7-H20 -178°; C4-C8-C9-C10 -127° | 0.59 |
| 4 | N3-C4-C5-C6 63°; C4-C5-C6-O7 57°; C5-C6-O7-H20 175°; C4-C8-C9-C10 108° | 1.07 |
| 5 | N3-C4-C5-C6 72°; C4-C5-C6-O7 -60°; C5-C6-O7-H20 -73°; C4-C8-C9-C10 -127° | 1.15 |

O=C1N[C@H](CCO)[C@@H]1c1cccs1:

| conformer | shape | energy above the lowest (kcal/mol) |
| --- | --- | --- |
| 1 | N3-C4-C5-C6 74°; C4-C5-C6-O7 -60°; C5-C6-O7-H20 -177°; C4-C8-C9-C10 -97° | 0.00 |
| 2 | N3-C4-C5-C6 71°; C4-C5-C6-O7 -62°; C5-C6-O7-H20 -71°; C4-C8-C9-C10 85° | 1.47 |
| 3 | N3-C4-C5-C6 178°; C4-C5-C6-O7 -63°; C5-C6-O7-H20 178°; C4-C8-C9-C10 -77° | 1.63 |